## Geometry, computed (isolated molecules, Å, at the energy minimum)

29
C14H13ClO
C 1.05 -3.00 0.08
H -0.38 3.32 -0.29
H -3.11 2.02 -0.47
Cl 1.80 -4.21 -2.22
C -0.26 2.26 -0.08
C -1.39 1.70 0.79
C 1.79 -1.56 -1.70
H 0.85 -4.00 0.45
H -1.65 -1.52 -2.31
H 2.17 -1.43 -2.71
H 1.30 0.42 2.27
C 1.08 -0.60 0.41
C 1.01 1.96 0.73
H -3.34 0.81 0.78
C -1.95 -0.74 -1.66
C 0.83 -1.89 0.88
H -1.71 2.45 1.51
O -1.32 -0.16 2.34
H 1.76 0.53 -1.29
C -2.29 0.14 -0.91
C -0.73 0.59 1.60
C 1.53 -2.83 -1.21
C 0.78 0.57 1.32
H -0.23 1.73 -1.03
H 1.93 2.03 0.14
C -2.63 1.20 0.05
H 1.10 2.68 1.55
C 1.56 -0.45 -0.89
H 0.43 -2.02 1.88

Structure: C#CC[C@@H]1CC[C@H](c2ccc(Cl)cc2)C1=O